## Geometry, calculated (gas phase, Å, at the energy minimum)

### CC(O)(O)CC(=O)O, C4H8O4

Rotational constants (GHz): 3.768, 1.410, 1.285

16
CC(O)(O)CC(=O)O C4H8O4
C 0.09 0.68 -1.93
C -0.09 0.56 -0.43
O -1.38 1.01 -0.14
O 0.87 1.33 0.26
C 0.14 -0.87 0.05
C -0.08 -1.00 1.53
O -0.95 -0.45 2.15
O 0.79 -1.85 2.10
H -0.63 0.06 -2.45
H -0.07 1.72 -2.22
H 1.10 0.39 -2.21
H -1.56 0.77 0.78
H 0.63 2.25 0.13
H -0.56 -1.53 -0.45
H 1.15 -1.19 -0.20
H 0.55 -1.89 3.04

### C#CC(CC#N)(OC)OC, C7H9NO2

Rotational constants (GHz): 1.804, 1.160, 0.890

19
C#CC(CC#N)(OC)OC C7H9NO2
C -1.30 -0.01 -2.58
C -0.73 0.03 -1.52
C 0.01 0.13 -0.25
C 1.48 0.49 -0.51
C 2.21 -0.58 -1.19
N 2.80 -1.43 -1.71
O -0.44 1.19 0.54
C -1.83 1.13 0.86
O -0.15 -1.11 0.38
C 0.57 -1.27 1.60
H -1.80 -0.07 -3.51
H 1.51 1.39 -1.12
H 1.96 0.71 0.44
H -2.07 0.21 1.38
H -2.43 1.21 -0.04
H -2.02 1.98 1.51
H 1.64 -1.41 1.41
H 0.17 -2.16 2.06
H 0.42 -0.41 2.26

### CCO[C@@]12CCCC[C@@H]1NCNC2, C10H20N2O

Rotational constants (GHz): 0.987, 0.743, 0.572

33
CCO[C@@]12CCCC[C@@H]1NCNC2 C10H20N2O
C 3.50 -1.36 0.34
C 2.06 -1.03 0.65
O 1.56 -0.27 -0.44
C 0.15 -0.06 -0.50
C -0.51 -1.31 -1.10
C -2.04 -1.26 -1.11
C -2.57 -0.98 0.28
C -2.00 0.32 0.82
C -0.46 0.29 0.87
N 0.16 1.52 1.36
C 0.01 2.64 0.43
N 0.62 2.35 -0.85
C 0.03 1.15 -1.43
H 4.08 -0.44 0.20
H 3.95 -1.92 1.16
H 3.57 -1.95 -0.57
H 1.49 -1.95 0.79
H 1.99 -0.44 1.57
H -0.11 -1.44 -2.11
H -0.19 -2.17 -0.52
H -2.42 -2.21 -1.49
H -2.39 -0.48 -1.79
H -3.66 -0.94 0.28
H -2.29 -1.81 0.95
H -2.34 1.14 0.18
H -2.37 0.53 1.82
H -0.20 -0.51 1.57
H -0.24 1.76 2.26
H 0.51 3.50 0.87
H -1.03 2.91 0.24
H 1.60 2.17 -0.70
H -1.01 1.35 -1.67
H 0.55 0.91 -2.36

### CC(=O)O/C=N\C(=O)CO, C5H7NO4

Rotational constants (GHz): 2.722, 0.662, 0.602

17
CC(=O)O/C=N\C(=O)CO C5H7NO4
C 2.42 1.48 -0.86
C 1.74 0.28 -1.42
O 2.11 -0.43 -2.31
O 0.55 0.06 -0.75
C -0.21 -1.01 -1.14
N -1.33 -1.24 -0.61
C -1.84 -0.40 0.39
O -2.50 0.58 0.16
C -1.59 -0.87 1.81
O -2.17 0.00 2.73
H 2.66 1.30 0.18
H 3.33 1.67 -1.43
H 1.75 2.33 -0.91
H 0.21 -1.62 -1.92
H -1.99 -1.88 1.91
H -0.51 -0.93 1.96
H -2.63 0.67 2.21

### C=CO[C@@H](/C=C/CN)c1ccc([N+](=O)[O-])cc1, C12H14N2O3

Rotational constants (GHz): 0.633, 0.263, 0.209

31
C=CO[C@@H](/C=C/CN)c1ccc([N+](=O)[O-])cc1 C12H14N2O3
C 0.35 -3.39 1.04
C -0.91 -2.98 0.91
O -1.38 -1.91 0.23
C -0.44 -1.15 -0.52
C -1.25 -0.34 -1.50
C -1.16 0.97 -1.68
C -1.98 1.76 -2.67
N -2.94 1.04 -3.48
C 0.44 -0.31 0.37
C 1.76 -0.05 0.01
C 2.57 0.76 0.79
C 2.03 1.30 1.95
N 2.88 2.15 2.79
O 4.04 2.34 2.43
O 2.38 2.63 3.79
C 0.73 1.06 2.34
C -0.07 0.25 1.54
H 0.55 -4.28 1.62
H 1.20 -2.87 0.61
H -1.73 -3.51 1.38
H 0.20 -1.85 -1.08
H -1.94 -0.94 -2.08
H -0.46 1.55 -1.08
H -1.29 2.29 -3.34
H -2.51 2.54 -2.12
H -3.61 0.57 -2.90
H -2.48 0.33 -4.04
H 2.16 -0.49 -0.90
H 3.60 0.96 0.53
H 0.35 1.51 3.25
H -1.09 0.05 1.82